Proton affinities, calculated (gas phase, 298.15 K, ±0.8 kcal/mol)

O=S(=O)(Nc1ncc(Cl)cc1OC(F)(F)F)c1cnccn1:

ion formed: atom | proton affinity (kcal/mol)
- O=S(=O)(Nc1[nH+]cc(Cl)cc1OC(F)(F)F)c1cnccn1: N | 220.1
- O=S(=O)(Nc1ncc(Cl)cc1OC(F)(F)F)c1cncc[nH+]1: N | 215.7
- O=S(=O)(Nc1ncc(Cl)cc1OC(F)(F)F)c1c[nH+]ccn1: N | 207.2

O=S(=O)(Nc1ncc[nH]1)c1cccc(C(O)c2cccnc2)n1:

- O=S(=O)(Nc1[nH]cc[nH+]1)c1cccc(C(O)c2cccnc2)n1: N | 238.3
- O=S(=O)(Nc1ncc[nH]1)c1cccc(C(O)c2ccc[nH+]c2)n1: N | 237.6
- O=S(=O)(Nc1ncc[nH]1)c1cccc(C(O)c2cccnc2)[nH+]1: N | 227.2